**Computed geometry and vibrations of C=CO[C@@H](C=O)/C=C/c1ccccc1, C12H12O2 (gas phase, Å, at the energy minimum)**

Frequencies (harmonic, cm-1): 21, 49, 68, 80, 101, 142, 174, 197, 228, 264, 292, 407, 409, 436, 452, 512, 547, 627, 632, 681, 702, 715, 756, 844, 852, 856, 857, 927, 934, 988, 991, 997, 999, 1008, 1016, 1020, 1050, 1079, 1100, 1129, 1174, 1201, 1229, 1241, 1279, 1299, 1327, 1342, 1351, 1362, 1365, 1393, 1454, 1484, 1533, 1627, 1651, 1677, 1706, 1785, 2946, 3034, 3173, 3175, 3179, 3182, 3183, 3192, 3199, 3210, 3214, 3275
Zero-point energy: 547.8 kJ/mol
Entropy at 298.15 K (vibrations below 60 cm^-1 counted as 60): 483.2 J/(mol K)
Rotational constants (GHz): 1.777, 0.286, 0.252

26
C=CO[C@@H](C=O)/C=C/c1ccccc1
C -1.2237 -2.3311 3.9130
C -0.8416 -1.0904 3.6093
O -0.5564 -0.5824 2.3803
C -0.6847 -1.4831 1.3026
C -2.1548 -1.8138 1.0674
O -2.5239 -2.8197 0.5192
C -0.1701 -0.8471 0.0478
C 0.2291 0.4249 -0.0395
C 0.7251 1.0838 -1.2532
C 0.5885 0.5285 -2.5306
C 1.0894 1.1858 -3.6444
C 1.7330 2.4135 -3.5071
C 1.8656 2.9808 -2.2461
C 1.3615 2.3214 -1.1310
H -1.4063 -2.5633 4.9496
H -1.3620 -3.1175 3.1884
H -0.7161 -0.3275 4.3631
H -0.1462 -2.4138 1.5047
H -2.8532 -1.0237 1.3957
H -0.1652 -1.5065 -0.8112
H 0.2191 1.0281 0.8598
H 0.0763 -0.4151 -2.6583
H 0.9725 0.7439 -4.6239
H 2.1205 2.9239 -4.3774
H 2.3585 3.9355 -2.1291
H 1.4652 2.7650 -0.1493